# Calculated isomers (gas phase, 298.15 K)

## C10H14N2Si (±0.02 eV)

| isomer | ΔH relative to the lowest isomer listed (eV) |
| --- | --- |
| C[Si](C)(C)n1ncc2ccccc21 | 0.000 |
| C[Si](C)(C)c1ccc2nc[nH]c2c1 | 0.060 |
| C[Si](C)(C)c1ccc2[nH]ncc2c1 | 0.709 |
| C[Si](C)(C)c1cccc2c[nH]nc12 | 0.806 |

## C8H16O2 (±0.02 eV)

| isomer | ΔH relative to the lowest isomer listed (eV) |
| --- | --- |
| CCCCCCCC(=O)O | 0.000 |
| CC(=O)OCCC(C)(C)C | 0.170 |
| CC(C)[C@H]1CCC[C@H](O)O1 | 0.556 |
| CC[C@H](O)C(=O)CC(C)C | 0.573 |
| CCCC(=O)C[C@H](O)CC | 0.581 |
| CC(C)(C)CC(=O)CCO | 0.637 |
| C=CCC(O)(O)C(C)(C)C | 0.871 |
| C=C(C)[C@H](O)[C@@H](O)CCC | 1.234 |
| COC1(CCO)CCCC1 | 1.255 |
| OCCCOCC1CCC1 | 2.130 |
| CO[C@H](CO)CC1CCC1 | 2.159 |
| CCCOCOCC1CC1 | 2.344 |

## C7H14O (±0.008 eV)

| isomer | ΔH relative to the lowest isomer listed (eV) |
| --- | --- |
| C[C@H]1C[C@@H](C)O[C@@H]1C | 0.000 |
| C[C@H]1C[C@H](C)[C@@H](C)O1 | 0.003 |
| C[C@H]1C[C@@H](C)O[C@H]1C | 0.051 |
| C[C@H]1C[C@H](C)[C@H](C)O1 | 0.053 |